**Calculated bond strengths of CC(C)(C)c1cccc(Cl)n1 (gas phase, 298.15 K, ±0.5 kcal/mol)**

bond: radicals formed; bond dissociation enthalpy (kcal/mol)
- C-H: CC(C)(C)c1cc[c]c(Cl)n1 + [H]; 114.8
- C-H: CC(C)(C)c1[c]ccc(Cl)n1 + [H]; 112.9
- C-H: CC(C)(C)c1c[c]cc(Cl)n1 + [H]; 112.2
- C-H: [CH2]C(C)(C)c1cccc(Cl)n1 + [H]; 102.3
- C-C: C[C](C)C + Clc1ccc[c]n1; 97.6
- C-Cl: CC(C)(C)c1ccc[c]n1 + [Cl]; 92.7
- C-C: [CH3] + C[C](C)c1cccc(Cl)n1; 75.7